## Calculated conformers (isolated molecules, atoms numbered as in the SMILES, hydrogens last, ±0.4 kJ/mol)

### CN(C)C(=S)COC(F)(F)F

conformer  shape                                                                    relative energy (kJ/mol)
1          C1-N2-C4-S5 172°; N2-C4-C6-O7 -57°; C4-C6-O7-C8 172°; C6-O7-C8-F9 -64°   0.00
2          C1-N2-C4-S5 170°; N2-C4-C6-O7 -46°; C4-C6-O7-C8 -79°; C6-O7-C8-F9 -178°  0.53
3          C1-N2-C4-S5 171°; N2-C4-C6-O7 107°; C4-C6-O7-C8 -81°; C6-O7-C8-F9 -56°   13.68
4          C1-N2-C4-S5 4°; N2-C4-C6-O7 179°; C4-C6-O7-C8 -178°; C6-O7-C8-F9 60°     14.65

19
CN(C)C(=S)COC(F)(F)F conformer 1, 0.00 kJ/mol
C -0.6875 -1.4144 0.0445
N 0.3197 -0.8722 -0.8557
C 0.5287 -1.6104 -2.0896
C 1.0740 0.2022 -0.6009
S 2.3331 0.6962 -1.5531
C 0.7551 0.9906 0.6469
O -0.6259 1.3984 0.5798
C -1.0974 1.9607 1.6988
F -1.1011 1.1044 2.7329
F -0.3840 3.0197 2.0859
F -2.3401 2.3448 1.4804
H -0.5838 -1.0105 1.0432
H -0.5602 -2.4943 0.0938
H -1.6898 -1.1900 -0.3197
H 0.6191 -0.9157 -2.9209
H -0.3204 -2.2712 -2.2413
H 1.4489 -2.1928 -2.0396
H 0.9184 0.3885 1.5430
H 1.3932 1.8660 0.6716

19
CN(C)C(=S)COC(F)(F)F conformer 2, 0.53 kJ/mol
C -0.0380 1.0450 1.3799
N -0.9052 0.5406 0.3245
C -1.9661 1.4369 -0.1033
C -0.8307 -0.6836 -0.2054
S -1.9665 -1.3242 -1.2240
C 0.3485 -1.5565 0.1816
O 1.6253 -0.8927 0.1461
C 2.1704 -0.7405 -1.0714
F 3.3434 -0.1506 -0.9170
F 1.4229 0.0178 -1.8774
F 2.3612 -1.9026 -1.6975
H 0.6809 1.7606 0.9812
H -0.6577 1.5420 2.1242
H 0.5048 0.2423 1.8615
H -2.9218 1.1399 0.3292
H -2.0621 1.3975 -1.1852
H -1.7113 2.4438 0.2166
H 0.3560 -2.4202 -0.4744
H 0.2459 -1.8955 1.2106

19
CN(C)C(=S)COC(F)(F)F conformer 3, 13.68 kJ/mol
C -1.5743 -0.2704 -0.2270
N -0.7329 0.5383 0.6422
C -1.3150 1.8141 1.0274
C 0.5433 0.2916 0.9737
S 1.4934 1.3659 1.7987
C 1.1579 -1.0505 0.6069
O 2.1037 -0.9447 -0.4696
C 1.6076 -0.8978 -1.7074
F 0.8170 -1.9486 -1.9882
F 2.6117 -0.8982 -2.5597
F 0.8641 0.1946 -1.9349
H -1.8114 0.2948 -1.1281
H -2.5016 -0.5129 0.2905
H -1.0882 -1.1874 -0.5277
H -0.8434 2.6289 0.4778
H -1.1486 1.9903 2.0873
H -2.3791 1.7848 0.8094
H 0.4354 -1.8295 0.3784
H 1.7604 -1.3634 1.4504

19
CN(C)C(=S)COC(F)(F)F conformer 4, 14.65 kJ/mol
C -0.2050 1.5461 2.3326
N -0.3953 0.6474 1.2055
C -1.7665 0.3430 0.8262
C 0.6692 0.3283 0.4442
S 2.2021 0.8284 0.7679
C 0.3305 -0.5427 -0.7507
O 1.5048 -0.7968 -1.5047
C 1.3024 -1.5331 -2.6029
F 0.4561 -0.9517 -3.4653
F 0.7874 -2.7400 -2.3281
F 2.4591 -1.7030 -3.2078
H 0.1363 2.5240 1.9920
H -1.1516 1.6447 2.8558
H 0.5542 1.1477 3.0012
H -2.1834 1.1148 0.1748
H -1.8341 -0.6152 0.3219
H -2.3720 0.2852 1.7260
H -0.4036 -0.0369 -1.3807
H -0.0905 -1.4899 -0.4081

### CC/C=C/[C@@H](C=O)COC

conformer  shape                                                                                        relative energy (kJ/mol)
1          C1-C2-C3-C4 -116°; C3-C4-C5-C6 109°; C4-C5-C6-O7 118°; C4-C5-C8-O9 64°; C5-C8-O9-C10 -180°   0.00
2          C1-C2-C3-C4 121°; C3-C4-C5-C6 109°; C4-C5-C6-O7 118°; C4-C5-C8-O9 65°; C5-C8-O9-C10 -180°    0.18
3          C1-C2-C3-C4 120°; C3-C4-C5-C6 -24°; C4-C5-C6-O7 122°; C4-C5-C8-O9 60°; C5-C8-O9-C10 -179°    1.23
4          C1-C2-C3-C4 118°; C3-C4-C5-C6 113°; C4-C5-C6-O7 -150°; C4-C5-C8-O9 -63°; C5-C8-O9-C10 -179°  1.28
5          C1-C2-C3-C4 116°; C3-C4-C5-C6 129°; C4-C5-C6-O7 19°; C4-C5-C8-O9 -179°; C5-C8-O9-C10 179°    1.99

### c1ccc(OC[C@@]23CCC[C@@H](OCc4cn[nH]n4)[C@@H]2SCN3)cc1

conformer  shape                                                                                                                                                                               relative energy (kJ/mol)
1          C3-C4-O5-C6 -177°; C4-O5-C6-C7 177°; O5-C6-C7-C8 177°; C10-C11-O12-C13 -90°; C11-O12-C13-C14 79°; C6 on C7 axial; N22 on C7 equatorial; O12 on C11 axial; S20 on C19 axial          0.00
2          C3-C4-O5-C6 -154°; C4-O5-C6-C7 -113°; O5-C6-C7-C8 -179°; C10-C11-O12-C13 -76°; C11-O12-C13-C14 -170°; C6 on C7 axial; N22 on C7 equatorial; O12 on C11 axial; S20 on C19 axial      5.20
3          C3-C4-O5-C6 3°; C4-O5-C6-C7 176°; O5-C6-C7-C8 65°; C10-C11-O12-C13 -107°; C11-O12-C13-C14 67°; C6 on C7 equatorial; N22 on C7 axial; O12 on C11 equatorial; S20 on C19 equatorial   6.38
4          C3-C4-O5-C6 178°; C4-O5-C6-C7 -176°; O5-C6-C7-C8 55°; C10-C11-O12-C13 -83°; C11-O12-C13-C14 -72°; C6 on C7 axial; N22 on C7 equatorial; O12 on C11 axial; S20 on C19 axial          6.89
5          C3-C4-O5-C6 2°; C4-O5-C6-C7 175°; O5-C6-C7-C8 65°; C10-C11-O12-C13 -83°; C11-O12-C13-C14 -172°; C6 on C7 equatorial; N22 on C7 axial; O12 on C11 equatorial; S20 on C19 equatorial  7.97

### c1ccc(OC[C@@]23CCC[C@@H](OCc4cn[nH]n4)[C@H]2SCN3)cc1

conformer  shape                                                                                                                                                                             relative energy (kJ/mol)
1          C3-C4-O5-C6 -2°; C4-O5-C6-C7 180°; O5-C6-C7-C8 72°; C10-C11-O12-C13 -88°; C11-O12-C13-C14 -71°; C6 on C7 axial; N22 on C7 equatorial; O12 on C11 axial; S20 on C19 equatorial     0.00
2          C3-C4-O5-C6 45°; C4-O5-C6-C7 102°; O5-C6-C7-C8 64°; C10-C11-O12-C13 -86°; C11-O12-C13-C14 -70°; C6 on C7 axial; N22 on C7 equatorial; O12 on C11 axial; S20 on C19 equatorial     7.88
3          C3-C4-O5-C6 24°; C4-O5-C6-C7 137°; O5-C6-C7-C8 -178°; C10-C11-O12-C13 -92°; C11-O12-C13-C14 -67°; C6 on C7 axial; N22 on C7 equatorial; O12 on C11 axial; S20 on C19 equatorial   10.68
4          C3-C4-O5-C6 46°; C4-O5-C6-C7 102°; O5-C6-C7-C8 64°; C10-C11-O12-C13 -157°; C11-O12-C13-C14 61°; C6 on C7 axial; N22 on C7 equatorial; O12 on C11 axial; S20 on C19 equatorial     12.10
5          C3-C4-O5-C6 151°; C4-O5-C6-C7 -109°; O5-C6-C7-C8 71°; C10-C11-O12-C13 -81°; C11-O12-C13-C14 -175°; C6 on C7 axial; N22 on C7 equatorial; O12 on C11 axial; S20 on C19 equatorial  12.26